## Calculated isomers of C8H11NO2 (isolated molecules, 298.15 K, machine-learned potential, ±0.9 kJ/mol)

isomer: ΔH relative to the lowest isomer listed (kJ/mol)
N#CC/C=C\C(=O)CCCO: 4
N#CC/C=C/C(=O)CCCO: 0